Enthalpies of homolysis, computed (isolated molecules, 298.15 K, ±2 kJ/mol)

O=[N+]([O-])C1CCC=C1[SiH3]

bond	radicals formed	enthalpy of homolysis (kJ/mol)
C-Si	O=[N+]([O-])C1[C]=CCC1 + [SiH3]	433.1
C-H	O=[N+]([O-])[C]1CCC=C1[SiH3] + [H] (hydrogen atom)	339.6
C-H	O=[N+]([O-])C1[CH]CC=C1[SiH3] + [H] (hydrogen atom)	411.2
C-H	O=[N+]([O-])C1C[CH]C=C1[SiH3] + [H] (hydrogen atom)	353.9
C-H	O=[N+]([O-])C1CC[C]=C1[SiH3] + [H] (hydrogen atom)	473.7
Si-H	O=[N+]([O-])C1CCC=C1[SiH2] + [H] (hydrogen atom)	380.6
C-N	O=[N+][O-] + [SiH3]C1=CCC[CH]1	206.0

OB(O)C1=CCCC1c1ccco1

bond	radicals formed	enthalpy of homolysis (kJ/mol)
B-O	[OH] (hydroxyl radical) + O[B]C1=CCCC1c1ccco1	626.5
C-B	O[B]O + [C]1=CCCC1c1ccco1	508.5
C-C	OB(O)C1=CCC[CH]1 + [c]1ccco1	413.3
O-H	[O]B(O)C1=CCCC1c1ccco1 + [H] (hydrogen atom)	483.6
C-H	OB(O)C1=[C]CCC1c1ccco1 + [H] (hydrogen atom)	472.0
C-H	OB(O)C1=C[CH]CC1c1ccco1 + [H] (hydrogen atom)	342.3
C-H	OB(O)C1=CC[CH]C1c1ccco1 + [H] (hydrogen atom)	406.4
C-H	OB(O)C1=CCC[C]1c1ccco1 + [H] (hydrogen atom)	309.7
C-H	OB(O)C1=CCCC1c1[c]cco1 + [H] (hydrogen atom)	501.7
C-H	OB(O)C1=CCCC1c1c[c]co1 + [H] (hydrogen atom)	501.8
C-H	OB(O)C1=CCCC1c1cc[c]o1 + [H] (hydrogen atom)	500.3

OB(O)C1C=CCC1

bond	radicals formed	enthalpy of homolysis (kJ/mol)
B-O	[OH] (hydroxyl radical) + O[B]C1C=CCC1	628.0
C-B	O[B]O + [CH]1C=CCC1	362.0
O-H	[O]B(O)C1C=CCC1 + [H] (hydrogen atom)	469.0
C-H	OB(O)[C]1C=CCC1 + [H] (hydrogen atom)	327.8
C-H	OB(O)C1[C]=CCC1 + [H] (hydrogen atom)	474.2
C-H	OB(O)C1C=[C]CC1 + [H] (hydrogen atom)	475.9
C-H	OB(O)C1C=C[CH]C1 + [H] (hydrogen atom)	351.5
C-H	OB(O)C1[CH]CC=C1 + [H] (hydrogen atom)	399.7

OB(O)C1CCC=C1C1CO1

bond	radicals formed	enthalpy of homolysis (kJ/mol)
B-O	[OH] (hydroxyl radical) + O[B]C1CCC=C1C1CO1	626.2
C-B	O[B]O + [CH]1CCC=C1C1CO1	384.5
C-C	OB(O)C1[C]=CCC1 + [CH]1CO1	483.4
O-H	[O]B(O)C1CCC=C1C1CO1 + [H] (hydrogen atom)	475.0
C-H	OB(O)[C]1CCC=C1C1CO1 + [H] (hydrogen atom)	335.8
C-H	OB(O)C1[CH]CC=C1C1CO1 + [H] (hydrogen atom)	403.8
C-H	OB(O)C1C[CH]C=C1C1CO1 + [H] (hydrogen atom)	346.9
C-H	OB(O)C1CC[C]=C1C1CO1 + [H] (hydrogen atom)	477.3
C-H	OB(O)C1CCC=C1[C]1CO1 + [H] (hydrogen atom)	403.0
C-H	OB(O)C1CCC=C1C1[CH]O1 + [H] (hydrogen atom)	436.9

OC1=CCCC1

bond	radicals formed	enthalpy of homolysis (kJ/mol)
C-O	[OH] (hydroxyl radical) + [C]1=CCCC1	475.4
O-H	[O]C1=CCCC1 + [H] (hydrogen atom)	334.5
C-H	OC1=[C]CCC1 + [H] (hydrogen atom)	482.0
C-H	OC1=C[CH]CC1 + [H] (hydrogen atom)	357.4
C-H	OC1=CC[CH]C1 + [H] (hydrogen atom)	405.3
C-H	OC1=CCC[CH]1 + [H] (hydrogen atom)	358.5

OC1=CCCC1c1ccc(Cl)cc1

bond	radicals formed	enthalpy of homolysis (kJ/mol)
C-O	[OH] (hydroxyl radical) + Clc1ccc(C2[C]=CCC2)cc1	478.0
C-C	OC1=CCC[CH]1 + Clc1cc[c]cc1	375.6
C-Cl	OC1=CCCC1c1cc[c]cc1 + [Cl] (chlorine atom)	405.9
O-H	[O]C1=CCCC1c1ccc(Cl)cc1 + [H] (hydrogen atom)	340.0
C-H	OC1=[C]CCC1c1ccc(Cl)cc1 + [H] (hydrogen atom)	483.8
C-H	OC1=C[CH]CC1c1ccc(Cl)cc1 + [H] (hydrogen atom)	357.2
C-H	OC1=CC[CH]C1c1ccc(Cl)cc1 + [H] (hydrogen atom)	409.4
C-H	OC1=CCC[C]1c1ccc(Cl)cc1 + [H] (hydrogen atom)	323.7
C-H	OC1=CCCC1c1[c]cc(Cl)cc1 + [H] (hydrogen atom)	472.6
C-H	OC1=CCCC1c1c[c]c(Cl)cc1 + [H] (hydrogen atom)	478.3

OC1CCC=C1S

bond	radicals formed	enthalpy of homolysis (kJ/mol)
C-O	[OH] (hydroxyl radical) + SC1=CCC[CH]1	347.5
C-S	OC1[C]=CCC1 + [SH] (sulfanyl radical)	388.9
O-H	[O]C1CCC=C1S + [H] (hydrogen atom)	441.1
C-H	O[C]1CCC=C1S + [H] (hydrogen atom)	343.2
C-H	OC1[CH]CC=C1S + [H] (hydrogen atom)	409.0
C-H	OC1C[CH]C=C1S + [H] (hydrogen atom)	349.8
C-H	OC1CC[C]=C1S + [H] (hydrogen atom)	478.4
S-H	OC1CCC=C1[S] + [H] (hydrogen atom)	330.7

OC1CCC=C1c1ccc(F)cc1

bond	radicals formed	enthalpy of homolysis (kJ/mol)
C-O	[OH] (hydroxyl radical) + Fc1ccc(C2=CCC[CH]2)cc1	342.4
C-C	OC1[C]=CCC1 + Fc1cc[c]cc1	512.2
C-F	OC1CCC=C1c1cc[c]cc1 + [F] (fluorine atom)	530.2
O-H	[O]C1CCC=C1c1ccc(F)cc1 + [H] (hydrogen atom)	442.1
C-H	O[C]1CCC=C1c1ccc(F)cc1 + [H] (hydrogen atom)	344.7
C-H	OC1[CH]CC=C1c1ccc(F)cc1 + [H] (hydrogen atom)	409.0
C-H	OC1C[CH]C=C1c1ccc(F)cc1 + [H] (hydrogen atom)	337.5
C-H	OC1CC[C]=C1c1ccc(F)cc1 + [H] (hydrogen atom)	472.9
C-H	OC1CCC=C1c1[c]cc(F)cc1 + [H] (hydrogen atom)	470.9
C-H	OC1CCC=C1c1c[c]c(F)cc1 + [H] (hydrogen atom)	481.4